## Computed reaction enthalpies from bond strengths (isolated molecules, 298.15 K, bond dissociation enthalpies in kJ/mol, machine-learned potential, ±2 kJ/mol)

NCCC(=S)OC[N+](=O)[O-] + methane, C -> CCCN + O=[N+]([O-])COC=S
Broken: C-C in NCCC(=S)OC[N+](=O)[O-] 396, C-H in methane, C 438
Formed: C-C in CCCN 375, C-H in O=[N+]([O-])COC=S 412
ΔH = 834 - 787 = 47 kJ/mol

NCCOC(=S)COC(F)(F)F + hydrogen sulfide, S -> NS + CCOC(=S)COC(F)(F)F
Broken: N-C in NCCOC(=S)COC(F)(F)F 364, S-H in hydrogen sulfide, S 380
Formed: N-S in NS 279, C-H in CCOC(=S)COC(F)(F)F 432
ΔH = 744 - 711 = 33 kJ/mol

NCCOC(=S)COc1ccccc1 + methane, C -> COC(=S)COc1ccccc1 + ethylamine, CCN
Broken: O-C in NCCOC(=S)COc1ccccc1 271, C-H in methane, C 438
Formed: O-C in COC(=S)COc1ccccc1 262, C-H in ethylamine, CCN 426
ΔH = 709 - 688 = 21 kJ/mol

O=C(O)COC(=S)CS + hydrogen fluoride, F -> O=C(O)F + COC(=S)CS
Broken: C-C in O=C(O)COC(=S)CS 372, F-H in hydrogen fluoride, F 570
Formed: C-F in O=C(O)F 509, C-H in COC(=S)CS 416
ΔH = 942 - 925 = 17 kJ/mol